# Conformers, calculated (gas phase, atoms numbered as in the SMILES, hydrogens last, ±0.1 kcal/mol)

## CC#C[C@@H](C[SiH3])N=O

conformer  shape                                 energy above the lowest (kcal/mol)
1          C3-C4-C5-Si6 -60°; C3-C4-N7-O8 128°   0.00
2          C3-C4-C5-Si6 67°; C3-C4-N7-O8 122°    1.21
3          C3-C4-C5-Si6 -174°; C3-C4-N7-O8 126°  1.48

17
CC#C[C@@H](C[SiH3])N=O conformer 1, 0.00 kcal/mol
C -0.626 3.087 -0.633
C -0.545 1.756 -0.042
C -0.479 0.649 0.433
C -0.382 -0.688 1.002
C 0.808 -1.484 0.463
Si 0.756 -1.746 -1.396
N -0.147 -0.542 2.492
O -0.920 -1.189 3.148
H -0.257 3.071 -1.656
H -1.655 3.442 -0.645
H -0.026 3.794 -0.064
H -1.315 -1.240 0.876
H 0.829 -2.459 0.956
H 1.732 -0.964 0.729
H 1.828 -2.687 -1.774
H -0.550 -2.324 -1.772
H 0.949 -0.476 -2.117

17
CC#C[C@@H](C[SiH3])N=O conformer 2, 1.21 kcal/mol
C 0.474 0.905 -3.103
C 0.427 0.865 -1.646
C 0.383 0.832 -0.441
C 0.362 0.745 1.013
C -0.860 -0.010 1.546
Si -0.945 -1.851 1.141
N 1.575 -0.060 1.420
O 2.311 0.535 2.161
H 1.502 0.839 -3.453
H 0.047 1.835 -3.475
H -0.088 0.075 -3.527
H 0.460 1.732 1.468
H -0.904 0.109 2.631
H -1.752 0.466 1.137
H -0.035 -2.632 1.998
H -2.330 -2.290 1.408
H -0.627 -2.097 -0.276

17
CC#C[C@@H](C[SiH3])N=O conformer 3, 1.48 kcal/mol
C -3.298 1.565 0.753
C -2.103 0.805 0.401
C -1.120 0.175 0.101
C 0.062 -0.608 -0.235
C 1.362 0.199 -0.134
Si 2.904 -0.693 -0.736
N 0.165 -1.720 0.788
O 0.228 -2.811 0.285
H -3.091 2.634 0.746
H -4.101 1.366 0.047
H -3.643 1.291 1.748
H -0.045 -1.077 -1.215
H 1.242 1.105 -0.731
H 1.491 0.524 0.900
H 3.180 -1.898 0.067
H 4.050 0.231 -0.638
H 2.716 -1.088 -2.147

## CC#C[C@@H](C[Si](C)(C)C)N=O

conformer  shape                                                      energy above the lowest (kcal/mol)
1          C3-C4-C5-Si6 -62°; C4-C5-Si6-C7 -41°; C3-C4-N10-O11 131°   0.00
2          C3-C4-C5-Si6 70°; C4-C5-Si6-C7 -45°; C3-C4-N10-O11 130°    1.37
3          C3-C4-C5-Si6 -179°; C4-C5-Si6-C7 47°; C3-C4-N10-O11 121°   1.57
4          C3-C4-C5-Si6 -164°; C4-C5-Si6-C7 59°; C3-C4-N10-O11 -113°  2.43

## CC#C[C@@H](Cc1cccs1)N=O

conformer  shape                                                   energy above the lowest (kcal/mol)
1          C3-C4-C5-C6 57°; C4-C5-C6-C7 83°; C3-C4-N11-O12 2°      0.00
2          C3-C4-C5-C6 -63°; C4-C5-C6-C7 95°; C3-C4-N11-O12 127°   0.24
3          C3-C4-C5-C6 -177°; C4-C5-C6-C7 85°; C3-C4-N11-O12 113°  0.42
4          C3-C4-C5-C6 50°; C4-C5-C6-C7 81°; C3-C4-N11-O12 112°    1.19
5          C3-C4-C5-C6 49°; C4-C5-C6-C7 76°; C3-C4-N11-O12 114°    1.20

## CC#CC[C@@H](N=O)C(C)C

conformer  shape                                                   energy above the lowest (kcal/mol)
1          C3-C4-C5-N6 -174°; C4-C5-N6-O7 -114°; C4-C5-C8-C9 -53°  0.00
2          C3-C4-C5-N6 62°; C4-C5-N6-O7 -118°; C4-C5-C8-C9 -177°   0.05
3          C3-C4-C5-N6 -70°; C4-C5-N6-O7 -114°; C4-C5-C8-C9 56°    0.17
4          C3-C4-C5-N6 72°; C4-C5-N6-O7 11°; C4-C5-C8-C9 74°       0.55
5          C3-C4-C5-N6 156°; C4-C5-N6-O7 -124°; C4-C5-C8-C9 56°    0.92